# Geometry, calculated (gas phase, Å, at the energy minimum)

## C#C/C=C(/C)C(=O)OC, C7H8O2

Rotational constants (GHz): 1.955, 1.566, 0.879

17
C7H8O2
C -2.3732 1.0991 -1.7728
C -1.4090 0.3888 -1.6164
C -0.3017 -0.5016 -1.5789
C 0.5655 -0.7355 -0.5744
C 1.6739 -1.7309 -0.7251
C 0.5227 -0.0742 0.7575
O 1.2991 -0.3524 1.6419
O -0.4401 0.8418 0.8837
C -0.4956 1.4669 2.1697
H -3.2161 1.7364 -1.8722
H -0.1510 -1.0640 -2.4934
H 1.5866 -2.5133 0.0273
H 2.6403 -1.2542 -0.5678
H 1.6536 -2.1816 -1.7144
H -0.6560 0.7216 2.9443
H -1.3303 2.1563 2.1185
H 0.4313 1.9966 2.3726

## C#C/C=C(/C)c1ccc(C)cc1, C12H12

Rotational constants (GHz): 1.575, 0.626, 0.478

24
C12H12
C 2.5111 -1.2782 2.6384
C 2.1458 -1.6902 1.5624
C 1.7524 -2.2511 0.3143
C 0.8293 -1.7495 -0.5311
C 0.4712 -2.5162 -1.7719
C 0.1271 -0.4682 -0.3057
C 0.8020 0.6595 0.1725
C 0.1330 1.8592 0.3656
C -1.2313 1.9785 0.0975
C -1.9530 3.2722 0.3456
C -1.9004 0.8596 -0.3917
C -1.2325 -0.3414 -0.6002
H 2.8177 -0.8955 3.5796
H 2.2295 -3.1881 0.0544
H 1.0965 -3.3997 -1.8786
H -0.5691 -2.8415 -1.7446
H 0.5873 -1.8902 -2.6568
H 1.8599 0.5968 0.3807
H 0.6811 2.7206 0.7260
H -1.3658 4.1217 -0.0002
H -2.1379 3.4129 1.4112
H -2.9139 3.2902 -0.1648
H -2.9567 0.9272 -0.6180
H -1.7833 -1.1886 -0.9846

## C#C/C=C(\C)c1ccc([N+](=O)[O-])cc1, C11H9NO2

Rotational constants (GHz): 2.473, 0.286, 0.260

23
C11H9NO2
C -1.2170 3.9599 -2.6730
C -0.8817 2.8992 -2.2009
C -0.4868 1.6326 -1.6900
C -0.3929 1.3419 -0.3761
C -0.7379 2.3434 0.6848
C 0.0278 -0.0074 0.0528
C -0.4330 -0.5400 1.2624
C -0.0699 -1.8155 1.6703
C 0.7765 -2.5542 0.8608
N 1.1682 -3.9023 1.2849
O 1.9014 -4.5389 0.5424
O 0.7358 -4.3076 2.3540
C 1.2739 -2.0545 -0.3334
C 0.8985 -0.7806 -0.7267
H -1.5138 4.8916 -3.0863
H -0.2836 0.8665 -2.4265
H -0.8373 3.3366 0.2559
H -1.6851 2.0906 1.1641
H 0.0270 2.3635 1.4606
H -1.0953 0.0391 1.8885
H -0.4305 -2.2388 2.5942
H 1.9475 -2.6546 -0.9243
H 1.3081 -0.3705 -1.6383